# Bond dissociation enthalpies, calculated (isolated molecules, 298.15 K, ±1.9 kJ/mol)

## C#CCNCS(C)(=O)=O

bond: radicals formed, bond dissociation enthalpy (kJ/mol)
- C-H: [C]#CCNCS(C)(=O)=O + [H], 557
- C-C: [C]#C + [CH2]NCS(C)(=O)=O, 486
- C-H: C#CCNCS([CH2])(=O)=O + [H], 437
- N-H: C#CC[N]CS(C)(=O)=O + [H], 407
- C-H: C#CCN[CH]S(C)(=O)=O + [H], 377
- C-N: C#CC[NH] + [CH2]S(C)(=O)=O, 366
- C-H: C#C[CH]NCS(C)(=O)=O + [H], 336
- C-N: C#C[CH2] + CS(=O)(=O)C[NH], 301
- C-S: C#CCNC[S](=O)=O + [CH3], 285
- C-S: C#CCN[CH2] + C[S](=O)=O, 276

## C#CCNCSC

- C-H: [C]#CCNCSC + [H], 555
- C-C: [C]#C + [CH2]NCSC, 490
- N-H: C#CC[N]CSC + [H], 404
- C-H: C#CCNCS[CH2] + [H], 393
- C-H: C#CCN[CH]SC + [H], 379
- C-H: C#C[CH]NCSC + [H], 342
- C-N: C#CC[NH] + [CH2]SC, 325
- C-S: C#CCNC[S] + [CH3], 309
- C-N: C#C[CH2] + CSC[NH], 298
- C-S: C#CCN[CH2] + C[S], 284